Computed geometry and vibrations (gas phase, Å, at the energy minimum):

c1ccc(-c2cocn2)cc1, C9H7NO:

Vibrational wavenumbers, cm⁻¹: 23, 110, 155, 289, 348, 406, 445, 503, 625, 626, 691, 692, 704, 758, 792, 858, 861, 928, 936, 949, 991, 1008, 1017, 1047, 1088, 1094, 1104, 1151, 1174, 1200, 1249, 1310, 1331, 1344, 1366, 1484, 1526, 1565, 1617, 1638, 1665, 3178, 3186, 3196, 3207, 3216, 3285, 3302
Zero-point energy: 87.5 kcal/mol
Entropy at 298.15 K (vibrations below 60 cm^-1 counted as 60): 375.7 J/(mol K)
Rotational constants (GHz): 3.634, 0.686, 0.577

18
C9H7NO
H 2.437 -2.116 -1.261
H -2.087 -0.318 -0.418
H -1.940 3.364 2.171
C 0.335 -2.364 -1.630
C 0.732 1.889 1.407
C 1.445 -1.728 -1.080
C -0.181 1.117 0.767
C -0.936 -1.856 -1.391
C 1.281 -0.594 -0.298
N -1.448 1.651 1.013
C -1.225 2.675 1.760
C -1.103 -0.720 -0.608
H 1.800 1.874 1.507
O 0.073 2.898 2.051
H 2.151 -0.107 0.123
C 0.005 -0.078 -0.055
H 0.463 -3.246 -2.240
H -1.802 -2.344 -1.816

c1ccc(-c2nc(C3CC3)co2)cc1, C12H11NO:

Vibrational wavenumbers, cm⁻¹: 36, 72, 88, 93, 165, 186, 278, 335, 399, 408, 424, 475, 499, 624, 644, 672, 703, 715, 730, 750, 792, 797, 834, 864, 911, 926, 945, 952, 996, 1005, 1009, 1017, 1045, 1058, 1071, 1087, 1092, 1109, 1128, 1141, 1174, 1197, 1210, 1217, 1235, 1321, 1332, 1354, 1375, 1403, 1465, 1484, 1505, 1525, 1599, 1636, 1651, 1661, 3150, 3153, 3182, 3185, 3194, 3204, 3211, 3214, 3241, 3253, 3300
Zero-point energy: 126.8 kcal/mol
Entropy at 298.15 K (vibrations below 60 cm^-1 counted as 60): 441.8 J/(mol K)
Rotational constants (GHz): 1.892, 0.365, 0.314

25
C12H11NO
C -0.129 0.487 -0.466
C 0.728 0.665 3.687
C -0.687 -1.814 -1.141
H 0.613 1.075 4.678
H 2.283 -0.338 2.481
H 0.549 3.474 0.278
H -1.959 -2.996 -4.051
C 0.426 2.409 0.321
H -1.202 -3.775 -1.827
C -1.064 -0.016 -2.711
H -0.010 -0.064 3.388
H 1.459 2.605 2.900
C -0.635 -0.455 -1.458
N 0.306 0.225 0.728
C 0.670 1.460 1.253
C 2.111 0.500 3.139
O -0.089 1.798 -0.792
C -1.590 -2.286 -3.326
H -0.352 -2.137 -0.166
H 2.946 0.796 3.755
C -1.539 -0.932 -3.640
C 1.221 1.593 2.606
C -1.163 -2.723 -2.074
H -1.869 -0.589 -4.610
H -1.023 1.037 -2.951

c1ccc(Cc2nc(C3CC3)co2)cc1, C13H13NO:

Vibrational wavenumbers, cm⁻¹: 17, 20, 52, 78, 135, 142, 203, 269, 312, 345, 410, 428, 434, 473, 567, 615, 630, 678, 708, 718, 742, 753, 794, 808, 833, 841, 860, 907, 912, 926, 937, 986, 989, 1006, 1008, 1019, 1050, 1057, 1076, 1087, 1101, 1127, 1131, 1171, 1179, 1200, 1210, 1213, 1224, 1231, 1311, 1320, 1342, 1362, 1384, 1407, 1465, 1474, 1490, 1506, 1533, 1620, 1635, 1654, 1658, 3069, 3124, 3149, 3152, 3173, 3175, 3182, 3187, 3196, 3208, 3240, 3252, 3299
Zero-point energy: 144.6 kcal/mol
Entropy at 298.15 K (vibrations below 60 cm^-1 counted as 60): 469.7 J/(mol K)
Rotational constants (GHz): 1.423, 0.308, 0.280

28
C13H13NO
C 1.729 -0.550 0.710
H -0.407 -1.921 -0.220
H 0.104 3.479 -0.366
N -0.379 0.668 1.277
C 2.602 -2.171 -2.624
C 0.045 2.530 0.131
H 3.447 -2.233 -3.295
C 1.629 -1.349 -0.571
C 0.437 -2.000 -0.893
H -2.025 1.345 3.292
C -2.684 1.979 2.720
C 1.415 -2.820 -2.937
C -0.875 1.920 0.909
C -3.309 1.384 1.496
H 3.632 -0.931 -1.206
H 1.482 -1.175 1.566
O 1.122 1.689 -0.004
H -4.302 1.702 1.219
H 2.745 -0.179 0.837
H 1.332 -3.390 -3.852
H -0.597 -3.233 -2.306
H -3.059 0.360 1.266
C 0.331 -2.732 -2.068
C 2.707 -1.438 -1.445
C -2.193 2.388 1.355
H -2.464 3.376 1.012
H -3.249 2.705 3.284
C 0.783 0.597 0.714

c1ccc(Cc2ncco2)cc1, C10H9NO:

Vibrational wavenumbers, cm⁻¹: 24, 37, 66, 198, 264, 318, 355, 410, 472, 571, 625, 627, 693, 708, 738, 762, 803, 840, 862, 873, 906, 929, 938, 967, 990, 1007, 1019, 1051, 1096, 1109, 1126, 1163, 1173, 1189, 1201, 1224, 1280, 1316, 1343, 1366, 1407, 1474, 1490, 1534, 1566, 1621, 1635, 1654, 3068, 3123, 3174, 3175, 3187, 3197, 3208, 3275, 3308
Zero-point energy: 105.4 kcal/mol
Entropy at 298.15 K (vibrations below 60 cm^-1 counted as 60): 407.1 J/(mol K)
Rotational constants (GHz): 2.396, 0.547, 0.518

21
C10H9NO
H 3.114 -2.434 -0.047
C -3.379 1.118 -0.019
C 1.934 0.262 -1.721
C -0.151 0.558 1.441
H 2.058 0.793 -2.654
H -4.136 1.739 -0.460
C 0.846 0.044 0.425
C -1.529 0.611 0.889
H 0.417 1.597 -0.991
H 1.477 -1.624 1.613
O -2.211 -0.556 0.792
H 3.412 -1.227 -2.186
H -4.103 -1.000 0.036
N -2.166 1.637 0.428
C 2.695 -0.873 -1.459
H -0.140 -0.079 2.325
C -3.396 -0.211 0.206
C 1.014 0.717 -0.786
C 1.606 -1.092 0.679
H 0.110 1.570 1.746
C 2.529 -1.550 -0.257